# Reaction enthalpies from bond strengths, computed (isolated molecules, 298.15 K, bond dissociation enthalpies in kJ/mol, ±2 kJ/mol)

FC(F)(F)C1CNC1 + hydrogen chloride, Cl → FC(F)(F)C1CNC1Cl + hydrogen, [H][H]; broken C-H in FC(F)(F)C1CNC1 393.8, Cl-H in hydrogen chloride, Cl 431.1; formed C-Cl in FC(F)(F)C1CNC1Cl 340.7, H-H in hydrogen, [H][H] 435.4; ΔH 824.9 - 776.1 = 48.8 kJ/mol